## Deprotonation enthalpies of COC=CCO (calculated, gas phase, 298.15 K, ±0.018 eV)

{"ion_formed": "COC=CC[O-]", "atom": "O", "deprotonation_enthalpy_ev": 16.327}